## Computed conformers (gas phase, atoms numbered as in the SMILES, hydrogens last, ±0.1 kcal/mol)

### CN(C)c1c(F)cc(N)cc1F

conformer: shape, ΔE (kcal/mol)
1: C1-N2-C4-C5 -76°; C7-C8-N9-H20 -27°, 0.00
2: C1-N2-C4-C5 -77°; C7-C8-N9-H20 158°, 0.01

### CN(C)c1c(N)ccc(CSc2cnncn2)c1C(F)F

1: C1-N2-C4-C5 -63°; C4-C5-N6-H28 -160°; C8-C9-C10-S11 -90°; C9-C10-S11-C12 94°; C10-S11-C12-C13 -178°, 0.00
2: C1-N2-C4-C5 -134°; C4-C5-N6-H28 24°; C8-C9-C10-S11 -93°; C9-C10-S11-C12 -177°; C10-S11-C12-C13 -180°, 0.06
3: C1-N2-C4-C5 -93°; C4-C5-N6-H28 -22°; C8-C9-C10-S11 78°; C9-C10-S11-C12 -176°; C10-S11-C12-C13 180°, 0.08
4: C1-N2-C4-C5 -64°; C4-C5-N6-H28 -160°; C8-C9-C10-S11 -78°; C9-C10-S11-C12 176°; C10-S11-C12-C13 180°, 1.16
5: C1-N2-C4-C5 72°; C4-C5-N6-H28 -31°; C8-C9-C10-S11 22°; C9-C10-S11-C12 72°; C10-S11-C12-C13 -178°, 1.80

### CN(C)c1c(N)n[nH]c1Cl

1: C1-N2-C4-C5 -149°; C4-C5-N6-H17 161°, 0.00
2: C1-N2-C4-C5 -68°; C4-C5-N6-H17 172°, 1.63

19
CN(C)c1c(N)n[nH]c1Cl conformer 1, 0.00 kcal/mol
C 1.434 0.664 -1.463
N 0.481 0.788 -0.373
C 1.061 1.458 0.785
C -0.207 -0.389 -0.028
C -1.531 -0.400 0.483
N -2.269 0.738 0.772
N -1.978 -1.621 0.725
N -0.943 -2.426 0.379
C 0.124 -1.730 -0.065
Cl 1.537 -2.547 -0.558
H 2.348 0.130 -1.177
H 0.970 0.137 -2.294
H 1.714 1.663 -1.794
H 1.905 0.897 1.206
H 1.415 2.445 0.486
H 0.301 1.576 1.554
H -3.259 0.552 0.821
H -2.059 1.487 0.128
H -1.045 -3.422 0.413

19
CN(C)c1c(N)n[nH]c1Cl conformer 2, 1.63 kcal/mol
C -0.204 0.466 1.956
N 0.627 0.598 0.771
C 1.830 -0.221 0.851
C -0.083 0.425 -0.435
C -0.703 -0.726 -0.999
N -0.699 -2.019 -0.480
N -1.254 -0.472 -2.177
N -0.992 0.841 -2.399
C -0.309 1.398 -1.385
Cl 0.150 3.034 -1.402
H -1.071 1.116 1.865
H -0.556 -0.562 2.133
H 0.370 0.772 2.830
H 2.389 0.063 1.741
H 1.616 -1.296 0.898
H 2.449 -0.031 -0.023
H -1.318 -2.619 -1.006
H -0.929 -2.052 0.501
H -1.312 1.285 -3.238

### CN(C)c1c(NO)cnc(CN[C@H](c2nnsn2)[Si](C)(C)C)c1N

1: C1-N2-C4-C5 -48°; C4-C5-N6-O7 -160°; C5-N6-O7-H32 -122°; N9-C10-C11-N12 111°; C10-C11-N12-C13 178°, 0.00
2: C1-N2-C4-C5 -90°; C4-C5-N6-O7 160°; C5-N6-O7-H32 122°; N9-C10-C11-N12 134°; C10-C11-N12-C13 -54°; hydrogen bond N24-H···N12 2.19 Å, 0.76
3: C1-N2-C4-C5 -137°; C4-C5-N6-O7 155°; C5-N6-O7-H32 -51°; N9-C10-C11-N12 -118°; C10-C11-N12-C13 180°; hydrogen bond N24-H···N12 2.12 Å, 1.36
4: C1-N2-C4-C5 -91°; C4-C5-N6-O7 -149°; C5-N6-O7-H32 -123°; N9-C10-C11-N12 -138°; C10-C11-N12-C13 61°; hydrogen bond N24-H···N12 2.05 Å, 2.23
5: C1-N2-C4-C5 -90°; C4-C5-N6-O7 -148°; C5-N6-O7-H32 -123°; N9-C10-C11-N12 -37°; C10-C11-N12-C13 -82°, 2.27

### CN(C)c1c(O)c(C(N)=O)cc2cc(C(F)F)nnc12

1: C1-N2-C4-C5 115°; C4-C5-O6-H27 0°; C5-C7-C8-N9 -1°; C7-C8-N9-H28 179°; C13-C14-C15-F16 -57°, 0.00
2: C1-N2-C4-C5 -115°; C4-C5-O6-H27 0°; C5-C7-C8-N9 2°; C7-C8-N9-H28 -1°; C13-C14-C15-F16 -83°, 0.01

### CN(C)c1c(OC(F)(F)F)c(F)nc2ccccc12

1: C1-N2-C4-C5 -117°; C4-C5-O6-C7 92°; C5-O6-C7-F8 59°, 0.00
2: C1-N2-C4-C5 120°; C4-C5-O6-C7 -94°; C5-O6-C7-F8 -60°, 4.57